**Calculated geometry (isolated molecules, Å, at the energy minimum)**

**C[S@](=O)CC(=S)C(=O)O, C4H6O3S2**

15
C[S@](=O)CC(=S)C(=O)O C4H6O3S2
H 1.5645 -0.7512 0.9666
C 1.2745 1.7626 -0.3337
S -0.6835 0.4992 2.2103
O -2.1229 -1.1139 -0.7873
C 0.7178 -0.8718 0.2928
O -0.2037 0.2969 -1.9324
C -0.5738 -0.5442 0.9791
S 1.0697 0.1925 -1.1573
H 2.1235 1.7038 0.3447
H 0.3652 2.0260 0.2001
H 0.7080 -1.8809 -0.1205
H -1.4877 -0.5161 -1.2522
H 1.4730 2.4792 -1.1273
O -2.4192 -1.9993 1.2293
C -1.8055 -1.2827 0.4880

Rotational constants (GHz): 1.698, 0.979, 0.716

**C[S@](=O)CC(=S)C1CCC1, C7H12OS2**

22
C[S@](=O)CC(=S)C1CCC1 C7H12OS2
H 1.2600 2.1441 -0.3121
C -1.2677 0.5768 1.1915
H -1.8193 0.3395 2.0997
H 1.8751 1.2916 1.1282
C -0.2312 -0.4530 0.8794
C -3.0434 -0.9297 -0.2676
C 2.0194 -0.8699 -0.4360
C 1.6245 1.1943 0.0712
H -2.2112 -1.5263 -0.6344
H -3.3814 -1.2949 0.7005
H -0.8333 1.5754 1.2633
C 2.7441 0.4679 -0.7061
H 2.3659 -1.3396 0.4836
H 2.7161 0.7296 -1.7621
H -3.8603 -0.9371 -0.9846
S -2.5394 0.7847 -0.1202
S -0.2240 -1.8970 1.6314
C 0.7396 -0.0615 -0.1775
H 3.7600 0.5745 -0.3355
H 1.9931 -1.6134 -1.2282
O -1.8565 1.1386 -1.3864
H 0.1701 0.1055 -1.0981

Rotational constants (GHz): 1.343, 0.742, 0.556

**C[S@](=O)CC(=S)Cl, C3H5ClOS2**

12
C[S@](=O)CC(=S)Cl C3H5ClOS2
S 0.3837 -1.2702 0.1904
H 0.7158 0.6048 1.6309
S -1.1269 2.3419 -0.8318
C -0.8914 0.7953 -1.2026
C 0.3949 0.0592 -1.0881
C -0.0018 -0.2122 1.5876
H 1.2106 0.7248 -0.8152
H 0.0894 -0.8433 2.4681
H 0.6253 -0.4768 -2.0083
H -1.0206 0.1610 1.5005
Cl -2.1845 -0.2356 -1.7546
O 1.8055 -1.6490 0.3231

Rotational constants (GHz): 2.317, 0.955, 0.795

**C[S@@](=O)C(=S)C[S@](C)=O, C4H8O2S3**

17
C[S@@](=O)C(=S)C[S@](C)=O C4H8O2S3
C -0.0667 -1.2058 -0.7094
C -2.2159 0.5462 -0.7361
H 2.9787 0.1923 0.2873
C 0.3045 -0.6175 0.5887
H -2.0292 0.8219 0.3011
S 0.8046 1.1362 0.4978
H -1.5856 1.1142 -1.4175
O -2.5064 -1.8634 0.2581
C 2.5069 0.8519 1.0122
H 2.9853 1.8281 1.0071
S -1.9139 -1.2130 -0.9261
H 2.5066 0.4233 2.0103
H -3.2691 0.6885 -0.9642
H 0.3378 -0.6486 -1.5558
O 0.8585 1.5228 -0.9342
H 0.1858 -2.2625 -0.7514
S 0.1181 -1.3147 2.0320

Rotational constants (GHz): 1.549, 0.805, 0.605